A distorted molecule: computed positions (Å) and forces (kcal/mol/Å, ±0.2); atoms in the order of the SMILES, hydrogens last

## O=C(O)[C@@H](N[C@@H]1CO1)c1ccncc1

Energy above the relaxed shape: 206.5 kcal/mol

O1: at (-1.409, 0.366, -2.713); force (-22.6, -13.0, -6.8)
C2: at (-1.168, -0.419, -1.841); force (40.5, -19.8, 36.9)
O3: at (-1.802, -1.662, -1.572); force (-52.5, 76.8, -131.3)
C4: at (0.096, -0.148, -0.900); force (-180.5, -64.3, 55.2)
N5: at (0.458, 1.228, -0.966); force (-227.8, -66.1, -70.5)
C6: at (1.624, 1.208, -0.637); force (328.3, 70.3, 238.3)
C7: at (2.631, 2.196, -0.989); force (0.1, 10.3, -83.2)
O8: at (2.798, 0.748, -1.321); force (-12.4, 5.0, 8.2)
C9: at (-0.517, -0.738, 0.526); force (-44.1, 268.7, -63.9)
C10: at (-0.154, -1.824, 1.077); force (-77.8, -30.1, 132.6)
C11: at (-0.635, -2.208, 2.299); force (-71.6, 109.1, 101.3)
N12: at (-1.512, -1.148, 3.223); force (67.7, -107.9, -111.3)
C13: at (-1.775, -0.164, 2.392); force (-82.9, 98.8, 131.7)
C14: at (-1.327, 0.336, 1.251); force (102.3, -242.5, -39.3)
H15: at (-2.536, -1.551, -2.579); force (65.9, -21.0, 100.9)
H16: at (0.636, -0.988, -1.092); force (75.1, -32.0, -33.0)
H17: at (0.322, 1.413, -1.922); force (-11.0, 27.9, -39.6)
H18: at (1.809, 1.155, 0.633); force (-18.9, -21.5, -75.2)
H19: at (2.220, 2.565, -2.003); force (34.2, 17.8, 36.4)
H20: at (3.458, 2.760, -0.433); force (-37.5, -26.7, -15.9)
H21: at (0.451, -2.439, 0.728); force (124.4, -121.8, -87.8)
H22: at (-0.382, -2.949, 2.996); force (14.8, -31.5, -0.6)
H23: at (-2.422, 0.620, 2.974); force (17.7, -26.6, -20.2)
H24: at (-1.448, 1.163, 0.806); force (-31.4, 140.2, -63.1)